Proton affinities of COc1ccc(-c2ncccc2C2CC2)cc1, calculated (gas phase, 298.15 K, machine-learned potential, ±0.03 eV)

ion formed	atom	proton affinity (eV)
COc1ccc(-c2[nH+]cccc2C2CC2)cc1	N	10.238
C[OH+]c1ccc(-c2ncccc2C2CC2)cc1	O	8.291